**Bond lengths and angles of C#C/C=N/CCN, computed (gas phase, atoms numbered as in the SMILES, hydrogens last)**

bond: length (Å)
- C1#C2: 1.206
- C2-C3: 1.433
- C3=N4: 1.273
- N4-C5: 1.451
- C5-C6: 1.518
- C6-N7: 1.460
- C1-H8: 1.062
- C3-H9: 1.093
- C5-H10: 1.091
- C5-H11: 1.096
- C6-H12: 1.094
- C6-H13: 1.090
- N7-H14: 1.012
- N7-H15: 1.010

angle: value (degrees)
- C1-C2-C3: 176.8
- C2-C3-N4: 121.4
- C3-N4-C5: 116.3
- N4-C5-C6: 109.3
- C5-C6-N7: 109.5